Calculated reaction enthalpies from bond strengths (isolated molecules, 298.15 K, bond dissociation enthalpies in kJ/mol, from a machine-learned potential, ±1.9 kJ/mol)

CONC(=O)NBr + S (hydrogen sulfide) → CS (methanethiol) + O=C(NO)NBr; broken C-O in CONC(=O)NBr 232.6, S-H in S (hydrogen sulfide) 380.5; formed C-S in CS (methanethiol) 311.1, O-H in O=C(NO)NBr 317.9; ΔH 613.1 - 629.0 = -15.9 kJ/mol